**Conformers (computed, gas phase, atoms numbered as in the SMILES, hydrogens last, from a machine-learned potential, ±0.4 kJ/mol)**

**C=C[C@@H](Cc1ccccc1)S/C=C/CCl**

| conformer | shape | ΔE (kJ/mol) |
| --- | --- | --- |
| 1 | C1-C2-C3-C4 125°; C2-C3-C4-C5 -64°; C3-C4-C5-C6 101°; C2-C3-S11-C12 63°; C3-S11-C12-C13 150° | 0.0 |
| 2 | C1-C2-C3-C4 -7°; C2-C3-C4-C5 -179°; C3-C4-C5-C6 -105°; C2-C3-S11-C12 149°; C3-S11-C12-C13 146° | 1.4 |
| 3 | C1-C2-C3-C4 -10°; C2-C3-C4-C5 -172°; C3-C4-C5-C6 79°; C2-C3-S11-C12 -64°; C3-S11-C12-C13 -148° | 1.8 |
| 4 | C1-C2-C3-C4 123°; C2-C3-C4-C5 59°; C3-C4-C5-C6 90°; C2-C3-S11-C12 67°; C3-S11-C12-C13 148° | 2.7 |
| 5 | C1-C2-C3-C4 123°; C2-C3-C4-C5 -65°; C3-C4-C5-C6 -78°; C2-C3-S11-C12 62°; C3-S11-C12-C13 -175° | 5.1 |

**C=C[C@@H](Cc1ccccc1)S/C=C\CCl**

| conformer | shape | ΔE (kJ/mol) |
| --- | --- | --- |
| 1 | C1-C2-C3-C4 -9°; C2-C3-C4-C5 -176°; C3-C4-C5-C6 75°; C2-C3-S11-C12 -67°; C3-S11-C12-C13 -141° | 0.0 |
| 2 | C1-C2-C3-C4 124°; C2-C3-C4-C5 -64°; C3-C4-C5-C6 -77°; C2-C3-S11-C12 63°; C3-S11-C12-C13 153° | 5.9 |
| 3 | C1-C2-C3-C4 121°; C2-C3-C4-C5 -175°; C3-C4-C5-C6 73°; C2-C3-S11-C12 -67°; C3-S11-C12-C13 -139° | 6.6 |
| 4 | C1-C2-C3-C4 123°; C2-C3-C4-C5 -68°; C3-C4-C5-C6 -81°; C2-C3-S11-C12 59°; C3-S11-C12-C13 -159° | 7.6 |
| 5 | C1-C2-C3-C4 122°; C2-C3-C4-C5 -178°; C3-C4-C5-C6 74°; C2-C3-S11-C12 58°; C3-S11-C12-C13 -160° | 9.1 |